## Conformers (calculated, isolated molecules, atoms numbered as in the SMILES, hydrogens last, from a machine-learned potential, ±0.1 kcal/mol)

### C=CCCC(=N)OCC#CC

| conformer | shape | energy above the lowest (kcal/mol) |
| --- | --- | --- |
| 1 | C1-C2-C3-C4 -114°; C2-C3-C4-C5 59°; C3-C4-C5-N6 -124°; C4-C5-O7-C8 -177°; C5-O7-C8-C9 177° | 0.00 |
| 2 | C1-C2-C3-C4 117°; C2-C3-C4-C5 179°; C3-C4-C5-N6 114°; C4-C5-O7-C8 179°; C5-O7-C8-C9 180° | 0.37 |
| 3 | C1-C2-C3-C4 -117°; C2-C3-C4-C5 -179°; C3-C4-C5-N6 -116°; C4-C5-O7-C8 -178°; C5-O7-C8-C9 177° | 0.37 |
| 4 | C1-C2-C3-C4 -117°; C2-C3-C4-C5 -176°; C3-C4-C5-N6 -112°; C4-C5-O7-C8 -179°; C5-O7-C8-C9 179° | 0.37 |
| 5 | C1-C2-C3-C4 117°; C2-C3-C4-C5 179°; C3-C4-C5-N6 -113°; C4-C5-O7-C8 -179°; C5-O7-C8-C9 -179° | 0.52 |

### C[S@](=O)[C@H]1O[C@@H]1c1cccs1

| conformer | shape | energy above the lowest (kcal/mol) |
| --- | --- | --- |
| 1 | C1-S2-C4-O5 59°; O5-C6-C7-C8 -15° | 0.00 |
| 2 | C1-S2-C4-O5 -161°; O5-C6-C7-C8 -13° | 2.06 |